Calculated positions (bohr) and forces (hartree/bohr, ±0.00018), distorted molecules. Atoms in the order of the SMILES, hydrogens last

ClC(Cl)CCCc1ccccc1

Energy above the relaxed shape: 0.0191 hartree

| atom | x (bohr) | y (bohr) | z (bohr) | Fx (hartree/bohr) | Fy (hartree/bohr) | Fz (hartree/bohr) |
| --- | --- | --- | --- | --- | --- | --- |
| Cl1 | -5.928 | -0.639 | 4.653 | 0.0055 | -0.0052 | -0.0007 |
| C2 | -2.589 | -0.832 | 4.244 | 0.0156 | 0.0640 | -0.0018 |
| Cl3 | -1.031 | -1.304 | 7.157 | -0.0011 | -0.0046 | 0.0059 |
| C4 | -1.708 | -2.665 | 2.328 | -0.0450 | -0.0531 | 0.0056 |
| C5 | -3.021 | -2.394 | -0.205 | 0.0125 | 0.0103 | -0.0172 |
| C6 | -2.557 | 0.238 | -1.419 | -0.0027 | -0.0196 | -0.0076 |
| C7 | 0.227 | 0.898 | -1.658 | -0.0371 | 0.0172 | 0.0045 |
| C8 | 1.079 | 3.062 | -0.481 | 0.0659 | -0.0059 | -0.0070 |
| C9 | 3.752 | 3.700 | -0.571 | -0.0584 | -0.0248 | -0.0082 |
| C10 | 5.320 | 2.183 | -1.938 | 0.0214 | -0.0086 | -0.0087 |
| C11 | 4.368 | 0.069 | -3.195 | 0.0170 | -0.0064 | -0.0167 |
| C12 | 1.821 | -0.507 | -3.148 | 0.0273 | 0.0035 | 0.0118 |
| H13 | -1.955 | 1.200 | 3.691 | -0.0149 | -0.0361 | 0.0080 |
| H14 | 0.281 | -2.589 | 2.201 | 0.0228 | 0.0040 | -0.0029 |
| H15 | -2.236 | -4.627 | 3.053 | 0.0107 | 0.0221 | -0.0058 |
| H16 | -5.046 | -2.770 | -0.086 | 0.0023 | 0.0023 | 0.0036 |
| H17 | -2.260 | -3.808 | -1.527 | -0.0006 | 0.0014 | 0.0064 |
| H18 | -3.464 | 0.151 | -3.277 | 0.0035 | 0.0038 | 0.0000 |
| H19 | -3.572 | 1.652 | -0.358 | -0.0006 | 0.0075 | 0.0042 |
| H20 | -0.122 | 4.195 | 0.593 | -0.0198 | 0.0162 | 0.0148 |
| H21 | 4.421 | 5.271 | 0.399 | 0.0099 | 0.0261 | 0.0148 |
| H22 | 7.349 | 2.579 | -2.092 | -0.0099 | -0.0005 | 0.0030 |
| H23 | 5.719 | -1.085 | -4.306 | -0.0136 | 0.0073 | 0.0082 |
| H24 | 1.182 | -2.131 | -4.076 | -0.0108 | -0.0209 | -0.0140 |

Bond to hydrogen, length, relaxed length, force on H away from its neighbour:
C2–H13 2.199 2.047 -0.0397
C4–H14 1.994 2.063 0.0231
C4–H15 2.157 2.060 -0.0247
C5–H16 2.063 2.060 -0.0025
C5–H17 2.080 2.064 -0.0052
C6–H18 2.069 2.063 -0.0017
C6–H19 2.038 2.063 0.0077
C8–H20 1.970 2.049 0.0295
C9–H21 1.964 2.044 0.0316
C10–H22 2.073 2.041 -0.0100
C11–H23 2.096 2.043 -0.0171
C12–H24 1.977 2.047 0.0272

CC#C[C@@H](CC(F)F)C(=O)O

Energy above the relaxed shape: 0.2395 hartree

| atom | x (bohr) | y (bohr) | z (bohr) | Fx (hartree/bohr) | Fy (hartree/bohr) | Fz (hartree/bohr) |
| --- | --- | --- | --- | --- | --- | --- |
| C1 | -0.990 | 6.720 | 0.817 | 0.0191 | -0.0172 | -0.0265 |
| C2 | -0.434 | 3.880 | 0.406 | -0.1116 | 0.3092 | 0.0571 |
| C3 | 0.522 | 2.083 | -0.023 | 0.1137 | -0.2681 | -0.0462 |
| C4 | 1.081 | -0.574 | -0.239 | -0.0589 | -0.0143 | -0.1296 |
| C5 | 0.283 | -2.243 | 1.725 | -0.0423 | -0.0500 | 0.0203 |
| C6 | 0.908 | -4.975 | 1.370 | 0.1224 | -0.0524 | 0.0703 |
| F7 | 4.005 | -5.021 | 0.720 | -0.0820 | 0.0027 | 0.0006 |
| F8 | 1.310 | -6.348 | 3.954 | -0.0264 | 0.0433 | -0.0636 |
| C9 | -1.044 | -1.819 | -2.791 | 0.1216 | 0.0994 | -0.0032 |
| O10 | -2.699 | -3.133 | -2.420 | -0.0820 | -0.0651 | 0.0165 |
| O11 | -0.229 | -0.929 | -5.077 | 0.2241 | 0.1010 | 0.3018 |
| H12 | 0.747 | 7.699 | 1.779 | -0.0339 | -0.0193 | -0.0242 |
| H13 | -2.559 | 6.748 | 2.132 | -0.0046 | 0.0113 | -0.0025 |
| H14 | -1.512 | 7.614 | -1.195 | 0.0125 | -0.0170 | 0.0518 |
| H15 | 2.813 | -1.118 | -1.135 | 0.0146 | 0.0033 | 0.0058 |
| H16 | -1.761 | -2.382 | 2.279 | 0.0153 | 0.0182 | -0.0091 |
| H17 | 1.351 | -1.323 | 3.045 | 0.0241 | -0.0051 | 0.0684 |
| H18 | 0.045 | -6.544 | 0.284 | 0.0042 | 0.0262 | -0.0007 |
| H19 | -1.096 | -1.319 | -6.185 | -0.2300 | -0.1062 | -0.2868 |

Bond to hydrogen, length, relaxed length, force on H away from its neighbour:
C1–H12 2.214 2.057 -0.0456
C1–H13 2.047 2.056 0.0021
C1–H14 2.263 2.056 -0.0557
C4–H15 2.024 2.063 0.0090
C5–H16 2.122 2.056 -0.0183
C5–H17 1.931 2.056 0.0577
C6–H18 2.094 2.053 -0.0210
O11–H19 1.460 1.824 0.3826

CP(C)[C@@H]1CCC=C[C@@H]1S

Energy above the relaxed shape: 0.3453 hartree

| atom | x (bohr) | y (bohr) | z (bohr) | Fx (hartree/bohr) | Fy (hartree/bohr) | Fz (hartree/bohr) |
| --- | --- | --- | --- | --- | --- | --- |
| C1 | 2.624 | 2.656 | 4.320 | 0.0913 | 0.0194 | -0.0638 |
| P2 | -0.388 | 1.570 | 3.523 | -0.0517 | -0.0284 | -0.0677 |
| C3 | -2.135 | 4.495 | 1.595 | 0.0408 | -0.0463 | 0.1562 |
| C4 | 0.379 | -0.636 | 0.396 | -0.0609 | -0.0064 | 0.0534 |
| C5 | 0.666 | 0.435 | -2.412 | 0.1220 | 0.0400 | 0.1679 |
| C6 | 2.310 | -1.489 | -3.562 | -0.3870 | 0.0332 | -0.1511 |
| C7 | 0.671 | -3.773 | -3.852 | -0.0211 | -0.0824 | 0.0535 |
| C8 | -1.063 | -4.504 | -1.863 | -0.0106 | -0.0257 | -0.0460 |
| C9 | -2.162 | -2.731 | 0.395 | 0.2674 | -0.0681 | 0.0141 |
| S10 | -4.997 | -2.061 | 0.133 | -0.1580 | 0.0419 | -0.0202 |
| H11 | 3.797 | 3.514 | 2.270 | -0.0311 | -0.0254 | 0.0560 |
| H12 | 4.061 | 1.105 | 5.062 | -0.0366 | 0.0361 | -0.0084 |
| H13 | 2.471 | 4.402 | 5.378 | 0.0065 | -0.0035 | 0.0139 |
| H14 | -3.731 | 3.805 | 1.014 | -0.0898 | -0.0341 | -0.0357 |
| H15 | -2.147 | 5.498 | 3.353 | -0.0144 | 0.0237 | -0.0009 |
| H16 | -0.831 | 5.029 | 0.487 | 0.0878 | 0.0461 | -0.0915 |
| H17 | 2.002 | -1.788 | 1.342 | -0.0213 | 0.0168 | -0.0334 |
| H18 | -0.978 | 1.070 | -3.118 | -0.0565 | 0.0104 | -0.0323 |
| H19 | 1.903 | 2.278 | -1.715 | -0.0257 | -0.0346 | -0.0346 |
| H20 | 3.911 | -1.571 | -3.366 | 0.3054 | -0.0142 | 0.0388 |
| H21 | 1.480 | -0.829 | -5.541 | 0.0551 | -0.0060 | 0.0055 |
| H22 | 1.091 | -5.231 | -5.569 | -0.0100 | 0.0343 | 0.0501 |
| H23 | -1.961 | -6.633 | -1.925 | 0.0174 | 0.0591 | -0.0049 |
| H24 | -1.414 | -3.974 | 2.046 | -0.0269 | 0.0186 | -0.0162 |
| H25 | -5.538 | -0.862 | 2.331 | 0.0078 | -0.0046 | -0.0028 |

Bond to hydrogen, length, relaxed length, force on H away from its neighbour:
C1–H11 2.513 2.063 -0.0689
C1–H12 2.241 2.058 -0.0512
C1–H13 2.047 2.059 0.0037
C3–H14 1.833 2.056 0.1023
C3–H15 2.024 2.061 0.0110
C3–H16 1.793 2.059 0.1342
C4–H17 2.204 2.076 -0.0388
C5–H18 1.899 2.065 0.0644
C5–H19 2.327 2.061 -0.0514
C6–H20 1.615 2.070 0.3082
C6–H21 2.245 2.063 -0.0270
C7–H22 2.291 2.048 -0.0612
C8–H23 2.311 2.046 -0.0611
C9–H24 2.198 2.060 -0.0318
S10–H25 2.562 2.534 -0.0062

c1coc([C@@H]2CC[C@@H](c3ccncc3)C2)c1

Energy above the relaxed shape: 0.4351 hartree

| atom | x (bohr) | y (bohr) | z (bohr) | Fx (hartree/bohr) | Fy (hartree/bohr) | Fz (hartree/bohr) |
| --- | --- | --- | --- | --- | --- | --- |
| C1 | -0.117 | -0.365 | -7.872 | 0.0745 | 0.1146 | -0.2446 |
| C2 | 2.386 | -0.693 | -7.549 | 0.0819 | 0.0094 | 0.0026 |
| O3 | 2.799 | -1.727 | -5.109 | -0.0087 | 0.0099 | -0.0542 |
| C4 | 0.462 | -2.194 | -4.241 | -0.0094 | 0.0431 | -0.0143 |
| C5 | 0.522 | -3.094 | -1.574 | -0.0191 | -0.1133 | -0.0648 |
| C6 | -2.174 | -3.552 | -0.652 | -0.0024 | 0.0115 | 0.0033 |
| C7 | -2.787 | -0.668 | 0.419 | -0.0287 | -0.1060 | 0.0121 |
| C8 | -0.408 | 0.498 | 0.809 | 0.1125 | 0.0677 | -0.0242 |
| C9 | 0.112 | 1.768 | 3.422 | 0.0392 | 0.2153 | -0.3719 |
| C10 | -0.232 | 0.560 | 5.181 | -0.0110 | -0.1473 | 0.4164 |
| C11 | 0.312 | 1.980 | 7.946 | 0.0202 | 0.3005 | -0.6068 |
| N12 | 0.783 | 4.413 | 7.764 | -0.0063 | -0.0350 | 0.0817 |
| C13 | 0.836 | 5.636 | 5.665 | 0.0386 | 0.0514 | -0.1360 |
| C14 | 0.765 | 4.510 | 3.159 | -0.0290 | -0.1023 | 0.2209 |
| C15 | 1.922 | -1.615 | 0.185 | -0.1104 | 0.0483 | 0.0221 |
| C16 | -1.333 | -1.111 | -6.062 | -0.1199 | -0.1464 | 0.2676 |
| H17 | -1.014 | 0.689 | -9.651 | 0.0264 | -0.0293 | 0.0392 |
| H18 | 4.188 | -0.172 | -8.703 | -0.0426 | -0.0123 | 0.0276 |
| H19 | 1.398 | -5.138 | -1.782 | -0.0095 | 0.0332 | 0.0044 |
| H20 | -3.555 | -4.261 | -2.171 | 0.0230 | 0.0118 | 0.0233 |
| H21 | -2.022 | -5.049 | 0.875 | -0.0105 | 0.0226 | -0.0126 |
| H22 | -4.138 | 0.090 | -0.784 | -0.0182 | 0.0240 | -0.0206 |
| H23 | -3.666 | -1.229 | 2.159 | -0.0107 | 0.0124 | 0.0135 |
| H24 | -0.032 | 2.115 | -0.673 | -0.0098 | -0.0323 | 0.0235 |
| H25 | -0.249 | -1.410 | 5.559 | -0.0152 | -0.0171 | -0.0140 |
| H26 | 0.218 | 1.226 | 9.175 | -0.0340 | -0.3021 | 0.5099 |
| H27 | 1.490 | 7.741 | 5.488 | -0.0187 | -0.0357 | 0.0221 |
| H28 | 0.763 | 5.416 | 1.626 | 0.0036 | 0.0693 | -0.1215 |
| H29 | 2.270 | -2.513 | 1.837 | 0.0055 | -0.0356 | 0.0539 |
| H30 | 3.558 | -0.926 | -0.374 | 0.0722 | 0.0429 | -0.0345 |
| H31 | -3.281 | -1.769 | -5.491 | 0.0165 | 0.0268 | -0.0242 |

Bond to hydrogen, length, relaxed length, force on H away from its neighbour:
C1–H17 2.254 2.033 -0.0551
C2–H18 2.202 2.029 -0.0522
C5–H19 2.234 2.062 -0.0345
C6–H20 2.172 2.057 -0.0348
C6–H21 2.144 2.060 -0.0255
C7–H22 1.961 2.056 0.0344
C7–H23 2.029 2.056 0.0128
C8–H24 2.225 2.063 -0.0408
C10–H25 2.006 2.046 0.0143
C11–H26 1.445 2.045 0.5936
C13–H27 2.211 2.047 -0.0413
C14–H28 1.781 2.043 0.1399
C15–H29 1.912 2.065 0.0643
C15–H30 1.861 2.057 0.0897
C16–H31 2.134 2.032 -0.0298